Conformers (computed, gas phase, atoms numbered as in the SMILES, hydrogens last, ±0.004 eV)

**CC(=O)NCN(C)[C@@H]1CC[C@@H]2CO[C@H]2C1**

{"conformer": "1", "shape": "C1-C2-N4-C5 178°; C2-N4-C5-N6 -128°; N4-C5-N6-C7 -135°; C5-N6-C8-C9 -56°; N6 on C8 axial; C12 on C11 equatorial; O13 on C14 equatorial", "energy_above_the_lowest_ev": 0.000}
{"conformer": "2", "shape": "C1-C2-N4-C5 -178°; C2-N4-C5-N6 102°; N4-C5-N6-C7 166°; C5-N6-C8-C9 -75°", "energy_above_the_lowest_ev": 0.018}
{"conformer": "3", "shape": "C1-C2-N4-C5 -178°; C2-N4-C5-N6 99°; N4-C5-N6-C7 61°; C5-N6-C8-C9 -62°", "energy_above_the_lowest_ev": 0.019}
{"conformer": "4", "shape": "C1-C2-N4-C5 -179°; C2-N4-C5-N6 99°; N4-C5-N6-C7 -66°; C5-N6-C8-C9 177°", "energy_above_the_lowest_ev": 0.053}
{"conformer": "5", "shape": "C1-C2-N4-C5 177°; C2-N4-C5-N6 -108°; N4-C5-N6-C7 70°; C5-N6-C8-C9 -75°", "energy_above_the_lowest_ev": 0.069}

**CC(=O)NCN(C)[C@@H]1CC[C@H]2CO[C@H]2C1**

{"conformer": "1", "shape": "C1-C2-N4-C5 -179°; C2-N4-C5-N6 100°; N4-C5-N6-C7 63°; C5-N6-C8-C9 -65°", "energy_above_the_lowest_ev": 0.000}
{"conformer": "2", "shape": "C1-C2-N4-C5 -177°; C2-N4-C5-N6 102°; N4-C5-N6-C7 167°; C5-N6-C8-C9 -74°", "energy_above_the_lowest_ev": 0.004}
{"conformer": "3", "shape": "C1-C2-N4-C5 -178°; C2-N4-C5-N6 100°; N4-C5-N6-C7 -68°; C5-N6-C8-C9 169°", "energy_above_the_lowest_ev": 0.015}
{"conformer": "4", "shape": "C1-C2-N4-C5 180°; C2-N4-C5-N6 100°; N4-C5-N6-C7 -69°; C5-N6-C8-C9 176°", "energy_above_the_lowest_ev": 0.059}
{"conformer": "5", "shape": "C1-C2-N4-C5 176°; C2-N4-C5-N6 -115°; N4-C5-N6-C7 -172°; C5-N6-C8-C9 -173°", "energy_above_the_lowest_ev": 0.071}

**Cc1nn[nH]c1CN**

{"conformer": "1", "shape": "N5-C6-C7-N8 33°; C6-C7-N8-H15 72°", "energy_above_the_lowest_ev": 0.000}
{"conformer": "2", "shape": "N5-C6-C7-N8 85°; C6-C7-N8-H15 -59°", "energy_above_the_lowest_ev": 0.094}